Electron affinities of radicals, calculated (gas phase, 298.15 K, ±0.017 eV)

| radical | anion | electron affinity (eV) |
| --- | --- | --- |
| [NH]C(=S)CS | [NH-]C(=S)CS | 3.073 |
| NC(=S)C[S] | NC(=S)C[S-] | 2.840 |